Computed effects of one substituent (isolated molecules, 298.15 K, from a machine-learned potential, ±3 kJ/mol)

Loss of water

substituent  molecule                    product                       reaction enthalpy (kJ/mol)
formyl       Nc1ccc(C(N)(O)CC=O)cc1      NC(=CC=O)c1ccc(N)cc1 + O      -3
2-thienyl    Nc1ccc(C(N)(O)Cc2cccs2)cc1  NC(=Cc1cccs1)c1ccc(N)cc1 + O  28
hydroxy      Nc1ccc(C(N)(O)CO)cc1        NC(=CO)c1ccc(N)cc1 + O        45
H            CC(N)(O)c1ccc(N)cc1         C=C(N)c1ccc(N)cc1 + O         47
aminomethyl  NCCC(N)(O)c1ccc(N)cc1       NCC=C(N)c1ccc(N)cc1 + O       50
fluoro       Nc1ccc(C(N)(O)CF)cc1        NC(=CF)c1ccc(N)cc1 + O        51

Proton affinity

substituent      molecule                      product                           proton affinity (kJ/mol)
formyl           COC(=O)c1c[nH]c(C=O)n1        COC(=O)c1c[nH]c(C=O)[nH+]1        903
methoxycarbonyl  COC(=O)c1c[nH]c(C(=O)OC)n1    COC(=O)c1c[nH]c(C(=O)OC)[nH+]1    938
ethynyl          C#Cc1nc(C(=O)OC)c[nH]1        C#Cc1[nH]cc(C(=O)OC)[nH+]1        944
methoxy          COC(=O)c1c[nH]c(OC)n1         COC(=O)c1c[nH]c(OC)[nH+]1         948
cyclopropyl      COC(=O)c1c[nH]c(C2CC2)n1      COC(=O)c1c[nH]c(C2CC2)[nH+]1      971
aminomethyl      COC(=O)c1c[nH]c(CN)n1         COC(=O)c1c[nH]c(CN)[nH+]1         974
benzyl           COC(=O)c1c[nH]c(Cc2ccccc2)n1  COC(=O)c1c[nH]c(Cc2ccccc2)[nH+]1  979
dimethylamino    COC(=O)c1c[nH]c(N(C)C)n1      COC(=O)c1c[nH]c(N(C)C)[nH+]1      992